Conformers of NN(CSc1ccc2ccccc2c1)c1ccccc1, computed (isolated molecules, atoms numbered as in the SMILES, hydrogens last, machine-learned potential, ±0.4 kJ/mol)

conformer  shape                                                                                        ΔE (kJ/mol)
1          H21-N1-N2-C3 159°; N1-N2-C3-S4 66°; N2-C3-S4-C5 83°; C3-S4-C5-C6 69°; N1-N2-C15-C16 177°     0.00
2          H21-N1-N2-C3 137°; N1-N2-C3-S4 94°; N2-C3-S4-C5 -44°; C3-S4-C5-C6 -84°; N1-N2-C15-C16 -171°  3.79
3          H21-N1-N2-C3 136°; N1-N2-C3-S4 94°; N2-C3-S4-C5 -46°; C3-S4-C5-C6 -87°; N1-N2-C15-C16 -171°  3.92
4          H21-N1-N2-C3 135°; N1-N2-C3-S4 94°; N2-C3-S4-C5 -49°; C3-S4-C5-C6 90°; N1-N2-C15-C16 11°     6.75